Bond dissociation enthalpy by substituent, computed (isolated molecules, 298.15 K, machine-learned potential, ±1.8 kJ/mol):

| substituent | molecule | product | bond dissociation enthalpy (kJ/mol) |
| --- | --- | --- | --- |
| dihydroxyboryl | OB(O)CCCCl | OB(O)C[CH]CCl + [H] | 396.4 |
| dimethylphosphino | CP(C)CCCCl | CP(C)C[CH]CCl + [H] | 403.8 |
| hydroxymethyl | OCCCCCl | OCC[CH]CCl + [H] | 406.7 |
| tert-butyl | CC(C)(C)CCCCl | CC(C)(C)C[CH]CCl + [H] | 407.7 |
| isopropyl | CC(C)CCCCl | CC(C)C[CH]CCl + [H] | 408.5 |
| methylthio | CSCCCCl | CSC[CH]CCl + [H] | 408.7 |
| aminomethyl | NCCCCCl | NCC[CH]CCl + [H] | 408.7 |
| H | CCCCl | C[CH]CCl + [H] | 408.8 |
| methylsulfonyl | CS(=O)(=O)CCCCl | CS(=O)(=O)C[CH]CCl + [H] | 409.0 |
| mercapto | SCCCCl | SC[CH]CCl + [H] | 409.7 |
| methyl | CCCCCl | CC[CH]CCl + [H] | 409.8 |
| dimethylamino | CN(C)CCCCl | CN(C)C[CH]CCl + [H] | 410.1 |
| cyclopropyl | ClCCCC1CC1 | ClC[CH]CC1CC1 + [H] | 410.3 |
| isopropenyl | C=C(C)CCCCl | C=C(C)C[CH]CCl + [H] | 410.4 |
| cyclobutyl | ClCCCC1CCC1 | ClC[CH]CC1CCC1 + [H] | 410.6 |
| ethyl | CCCCCCl | CCC[CH]CCl + [H] | 410.9 |
| carboxymethyl | O=C(O)CCCCCl | O=C(O)CC[CH]CCl + [H] | 411.3 |
| methoxymethyl | COCCCCCl | COCC[CH]CCl + [H] | 411.4 |
| amino | NCCCCl | NC[CH]CCl + [H] | 411.8 |
| benzyl | ClCCCCc1ccccc1 | ClC[CH]CCc1ccccc1 + [H] | 412.0 |
| vinyl | C=CCCCCl | C=CC[CH]CCl + [H] | 412.3 |
| phenyl | ClCCCc1ccccc1 | ClC[CH]Cc1ccccc1 + [H] | 412.4 |
| 4-chlorophenyl | ClCCCc1ccc(Cl)cc1 | ClC[CH]Cc1ccc(Cl)cc1 + [H] | 412.6 |
| 4-methoxyphenyl | COc1ccc(CCCCl)cc1 | COc1ccc(C[CH]CCl)cc1 + [H] | 412.7 |
| chloromethyl | ClCCCCCl | ClC[CH]CCCl + [H] | 412.7 |
| carbamoyl | NC(=O)CCCCl | NC(=O)C[CH]CCl + [H] | 413.3 |
| 2-furyl | ClCCCc1ccco1 | ClC[CH]Cc1ccco1 + [H] | 414.6 |
| chloro | ClCCCCl | ClC[CH]CCl + [H] | 414.9 |
| propynyl | CC#CCCCCl | CC#CC[CH]CCl + [H] | 415.3 |
| trifluoromethyl | FC(F)(F)CCCCl | FC(F)(F)C[CH]CCl + [H] | 415.6 |
| acetyl | CC(=O)CCCCl | CC(=O)C[CH]CCl + [H] | 415.7 |
| methoxycarbonyl | COC(=O)CCCCl | COC(=O)C[CH]CCl + [H] | 415.9 |
| ethynyl | C#CCCCCl | C#CC[CH]CCl + [H] | 416.2 |
| hydroxy | OCCCCl | OC[CH]CCl + [H] | 416.7 |
| methoxy | COCCCCl | COC[CH]CCl + [H] | 416.7 |
| acetoxy | CC(=O)OCCCCl | CC(=O)OC[CH]CCl + [H] | 417.1 |
| fluoro | FCCCCl | FC[CH]CCl + [H] | 418.1 |
| cyano | N#CCCCCl | N#CC[CH]CCl + [H] | 418.6 |
| nitro | O=[N+]([O-])CCCCl | O=[N+]([O-])C[CH]CCl + [H] | 418.7 |
| trifluoromethoxy | FC(F)(F)OCCCCl | FC(F)(F)OC[CH]CCl + [H] | 419.8 |